## Geometry, computed (isolated molecules, Å, at the energy minimum)

29
C12H11F3O3
C -0.4339 -1.8185 0.0805
H 3.5648 -0.0659 -0.1366
H 0.3291 2.2887 2.5569
O 0.5630 -2.0527 -2.0519
H -0.8260 2.7779 -1.5361
F -4.1939 -0.8116 1.7795
C 1.5994 0.7951 -0.2168
F -2.2573 0.1199 1.5924
H -1.6672 -0.4231 -0.9623
C -0.1986 2.3163 -0.7862
H 2.7735 -0.1862 -1.7045
H 2.8131 -2.4049 -0.7111
C -0.3622 2.6397 0.5549
F -3.7347 0.4202 0.0721
C 2.6091 -0.2455 -0.6289
H -1.1220 3.3471 0.8544
C 0.7686 -1.8726 -0.8710
C 2.1358 -1.6689 -0.2802
C 0.7764 1.3980 -1.1678
O -2.8409 -1.6024 0.3019
H 2.0522 0.6634 1.8785
C 0.4540 2.0438 1.5117
H -1.9133 -2.0997 -1.4334
H 2.0882 -1.8049 0.7984
O -0.3196 -2.0960 1.2463
H 0.9016 1.1456 -2.2134
C 1.4253 1.1281 1.1277
C -3.2415 -0.4866 0.9285
C -1.7430 -1.4444 -0.5834
SMILES: O=C(CCc1ccccc1)C(=O)COC(F)(F)F

15
C5H4ClF3O2
C -0.5275 2.2957 0.7896
O 1.2085 0.0501 0.8782
H 2.0147 -1.9609 -0.7630
H 1.1049 -2.6462 0.5697
O -0.9850 -1.3885 -1.3537
C 1.0463 -2.3678 -0.4802
C -0.7985 1.0530 -0.0168
C -0.0099 -1.3030 -0.6536
Cl 0.7094 -3.7987 -1.4459
C 0.2405 -0.0265 0.1632
F -1.4912 3.1991 0.5680
F -0.5084 2.0487 2.0992
F 0.6323 2.8634 0.4589
H -1.7768 0.6598 0.2570
H -0.8595 1.3219 -1.0706
SMILES: O=C(CCl)C(=O)CC(F)(F)F

19
C6H9ClO3
H -2.3227 2.2706 0.3636
C -1.5751 1.8598 1.0370
C 0.9067 -1.5293 -0.1627
H 2.0316 1.4633 -0.0376
H 0.6612 -1.5995 0.8962
C 1.9668 -0.4697 -0.3511
C -1.3885 0.3919 0.7395
H -1.1056 -2.0074 -0.7381
H 1.3122 -2.4936 -0.4693
H 2.1794 -0.3278 -1.4145
O 1.4589 0.7379 0.2160
C -0.9844 0.0922 -0.7088
H -0.6333 2.3693 0.8482
Cl -2.0664 2.1516 2.7036
H 2.8903 -0.7633 0.1518
O -1.5705 -0.5058 1.5220
O -1.2508 0.9005 -1.5703
H -0.1522 -1.2914 -2.0473
C -0.3577 -1.2493 -0.9783
SMILES: O=C(CCl)C(=O)CCCO

14
C4H4ClNO4
O 2.3518 -2.2389 0.0747
H -1.5862 0.8303 -1.6712
C 0.6476 -1.0896 1.1469
C -1.2019 1.5899 -0.9915
H 1.4312 -0.5540 1.6735
Cl -0.6895 2.9936 -1.9167
O -1.6155 -0.3158 1.0933
C -0.4818 -0.1811 0.7076
C -0.0755 0.9858 -0.1961
O 1.0704 1.3538 -0.1894
H -2.0073 1.8706 -0.3170
H 0.2581 -1.9047 1.7487
O 0.6253 -1.6384 -1.1005
N 1.2733 -1.7014 -0.0625
SMILES: O=C(CCl)C(=O)C[N+](=O)[O-]

21
C9H8ClNO2
C -1.1734 0.4642 1.3155
H -0.7265 -2.4919 -0.1970
H -0.6955 0.2411 2.2593
H -2.0132 2.3235 1.9874
H -0.0593 -1.9324 1.3602
C -2.3908 1.1476 -1.0084
O 1.4330 -1.9170 -1.4027
C 3.0225 0.2878 -0.4863
C 2.0609 -0.4862 0.3787
N -2.5138 1.9865 0.0239
H -2.8834 1.4460 -1.9246
H -1.6127 -0.6779 -1.8285
C -1.9082 1.6345 1.1594
O 2.0505 -0.4231 1.5842
H 3.5060 -0.3587 -1.2115
C -0.2371 -1.6691 0.3187
H 3.7380 0.8155 0.1330
C -1.0582 -0.4051 0.2373
C 1.0887 -1.4219 -0.3561
C -1.6810 -0.0443 -0.9540
Cl 2.0534 1.4812 -1.3885
SMILES: O=C(CCl)C(=O)Cc1ccncc1

13
C4H5FO2S
O -1.7859 0.5688 0.0215
H 1.9401 0.5965 -1.6179
C 0.2778 -0.4163 0.6400
H -1.0320 -0.6056 2.3186
C -0.7387 0.1128 -0.3777
H -1.2057 0.2803 -2.4372
O 1.2571 -1.0220 0.2845
C -0.0708 -0.1485 2.0841
H 0.0365 -0.9523 -2.0806
H -0.1579 0.9272 2.2415
S 0.9288 1.2861 -2.1561
F 0.8958 -0.6588 2.9033
C -0.3450 0.0318 -1.8239
SMILES: O=C(CF)C(=O)CS